Electron affinities of radicals, calculated (isolated molecules, 298.15 K, ±2 kJ/mol):

radical	anion	electron affinity (kJ/mol)
[O]C=CCCc1ccccc1	[O-]C=CCCc1ccccc1	187
[O]CC=CCCc1ccccc1	[O-]CC=CCCc1ccccc1	197
[O]CCC=CC[SiH3]	[O-]CCC=CC[SiH3]	202
[O]CCC=CF	[O-]CCC=CF	204
[O]CCC=Cc1ccccc1	[O-]CCC=Cc1ccccc1	209
[S]C=CCC1CC1	[S-]C=CCC1CC1	211
[O]CCC=CCc1ccccc1	[O-]CCC=CCc1ccccc1	218
[O]C=CCC(F)(F)F	[O-]C=CCC(F)(F)F	219
[O]CCC=CCC(F)(F)F	[O-]CCC=CCC(F)(F)F	221
[O]CC=CCl	[O-]CC=CCl	221
[O]CC=CBr	[O-]CC=CBr	225
[S]C=CCCc1ccccc1	[S-]C=CCCc1ccccc1	225